**Calculated enthalpies of homolysis (gas phase, 298.15 K, machine-learned potential, ±0.02 eV)**

C=Cc1ncc(S(C)(=O)=O)cn1:

bond: radicals formed; enthalpy of homolysis (eV)
C-S: C=Cc1ncc([S](=O)=O)cn1 + [CH3]; 3.145
C-S: C=Cc1nc[c]cn1 + C[S](=O)=O; 3.573
C-H: [CH2]S(=O)(=O)c1cnc(C=C)nc1 + [H]; 4.523
C-H: C=Cc1n[c]c(S(C)(=O)=O)cn1 + [H]; 4.649
C-H: [CH]=Cc1ncc(S(C)(=O)=O)cn1 + [H]; 4.887
C-H: C=[C]c1ncc(S(C)(=O)=O)cn1 + [H]; 4.897
C-C: [CH]=C + CS(=O)(=O)c1cn[c]nc1; 5.037

C=Cc1ncc(S)cn1:

S-H: C=Cc1ncc([S])cn1 + [H]; 3.444
C-S: C=Cc1nc[c]cn1 + [SH]; 3.845
C-H: C=Cc1n[c]c(S)cn1 + [H]; 4.582
C-H: C=[C]c1ncc(S)cn1 + [H]; 4.868
C-H: [CH]=Cc1ncc(S)cn1 + [H]; 4.874
C-C: [CH]=C + Sc1cn[c]nc1; 5.015

C=Cc1ncc([N+](=O)[O-])cn1:

C-N: C=Cc1nc[c]cn1 + O=[N+][O-]; 3.111
C-H: C=Cc1n[c]c([N+](=O)[O-])cn1 + [H]; 4.698
C-H: [CH]=Cc1ncc([N+](=O)[O-])cn1 + [H]; 4.891
C-H: C=[C]c1ncc([N+](=O)[O-])cn1 + [H]; 4.902
C-C: [CH]=C + O=[N+]([O-])c1cn[c]nc1; 5.069

CC(=O)Nc1cnc(Br)nc1:

C-Br: CC(=O)Nc1cn[c]nc1 + [Br]; 3.398
C-N: C[C]=O + [NH]c1cnc(Br)nc1; 3.625
C-C: [CH3] + O=[C]Nc1cnc(Br)nc1; 3.883
N-H: CC(=O)[N]c1cnc(Br)nc1 + [H]; 4.241
C-H: [CH2]C(=O)Nc1cnc(Br)nc1 + [H]; 4.253
C-H: CC(=O)Nc1[c]nc(Br)nc1 + [H]; 4.600
C-N: CC([NH])=O + Brc1nc[c]cn1; 4.797

CC(=O)Nc1cnc(C#N)nc1:

C-N: C[C]=O + N#Cc1ncc([NH])cn1; 3.656
C-C: [CH3] + N#Cc1ncc(N[C]=O)cn1; 3.904
C-H: [CH2]C(=O)Nc1cnc(C#N)nc1 + [H]; 4.255
N-H: CC(=O)[N]c1cnc(C#N)nc1 + [H]; 4.298
C-H: CC(=O)Nc1[c]nc(C#N)nc1 + [H]; 4.611
C-N: CC([NH])=O + N#Cc1nc[c]cn1; 4.832
C-C: CC(=O)Nc1cn[c]nc1 + [C]#N; 5.483

CC(=O)Nc1cnc(C(C)(C)C)nc1:

C-C: C[C](C)c1ncc(NC(C)=O)cn1 + [CH3]; 3.347
C-N: C[C]=O + CC(C)(C)c1ncc([NH])cn1; 3.596
C-C: [CH3] + CC(C)(C)c1ncc(N[C]=O)cn1; 3.853
N-H: CC(=O)[N]c1cnc(C(C)(C)C)nc1 + [H]; 4.188
C-H: [CH2]C(=O)Nc1cnc(C(C)(C)C)nc1 + [H]; 4.238
C-C: CC(=O)Nc1cn[c]nc1 + C[C](C)C; 4.306
C-H: [CH2]C(C)(C)c1ncc(NC(C)=O)cn1 + [H]; 4.435
C-H: CC(=O)Nc1[c]nc(C(C)(C)C)nc1 + [H]; 4.614
C-N: CC([NH])=O + CC(C)(C)c1nc[c]cn1; 4.759

CC(=O)Nc1cnc(C(C)=O)nc1:

C-N: C[C]=O + CC(=O)c1ncc([NH])cn1; 3.638
C-C: CC(=O)Nc1cnc([C]=O)nc1 + [CH3]; 3.783
C-C: [CH3] + CC(=O)c1ncc(N[C]=O)cn1; 3.883
C-C: CC(=O)Nc1cn[c]nc1 + C[C]=O; 4.017
C-H: [CH2]C(=O)c1ncc(NC(C)=O)cn1 + [H]; 4.142
C-H: [CH2]C(=O)Nc1cnc(C(C)=O)nc1 + [H]; 4.251
N-H: CC(=O)[N]c1cnc(C(C)=O)nc1 + [H]; 4.274
C-H: CC(=O)Nc1[c]nc(C(C)=O)nc1 + [H]; 4.535
C-N: CC([NH])=O + CC(=O)c1nc[c]cn1; 4.819

CC(=O)Nc1cnc(C(C)C)nc1:

C-C: C[CH]c1ncc(NC(C)=O)cn1 + [CH3]; 3.345
C-N: C[C]=O + CC(C)c1ncc([NH])cn1; 3.593
C-H: C[C](C)c1ncc(NC(C)=O)cn1 + [H]; 3.800
C-C: [CH3] + CC(C)c1ncc(N[C]=O)cn1; 3.853
N-H: CC(=O)[N]c1cnc(C(C)C)nc1 + [H]; 4.200
C-H: [CH2]C(=O)Nc1cnc(C(C)C)nc1 + [H]; 4.248
C-C: CC(=O)Nc1cn[c]nc1 + C[CH]C; 4.389
C-H: [CH2]C(C)c1ncc(NC(C)=O)cn1 + [H]; 4.440
C-H: CC(=O)Nc1[c]nc(C(C)C)nc1 + [H]; 4.540
C-N: CC([NH])=O + CC(C)c1nc[c]cn1; 4.766